**Conformers, computed (isolated molecules, atoms numbered as in the SMILES, hydrogens last, ±0.1 kcal/mol)**

C=C/C=C(\CCl)C(=O)CC=C

| conformer | shape | ΔE (kcal/mol) |
| --- | --- | --- |
| 1 | C1-C2-C3-C4 179°; C3-C4-C5-Cl6 83°; C3-C4-C7-O8 179°; C4-C7-C9-C10 177°; C7-C9-C10-C11 -127° | 0.00 |
| 2 | C1-C2-C3-C4 -180°; C3-C4-C5-Cl6 -85°; C3-C4-C7-O8 -179°; C4-C7-C9-C10 76°; C7-C9-C10-C11 7° | 0.28 |
| 3 | C1-C2-C3-C4 179°; C3-C4-C5-Cl6 84°; C3-C4-C7-O8 173°; C4-C7-C9-C10 -72°; C7-C9-C10-C11 -112° | 0.35 |
| 4 | C1-C2-C3-C4 178°; C3-C4-C5-Cl6 85°; C3-C4-C7-O8 174°; C4-C7-C9-C10 82°; C7-C9-C10-C11 6° | 0.67 |
| 5 | C1-C2-C3-C4 180°; C3-C4-C5-Cl6 96°; C3-C4-C7-O8 3°; C4-C7-C9-C10 -84°; C7-C9-C10-C11 127° | 0.78 |

COC(=O)C(=O)CCC(=O)[C@@H]1CO1

| conformer | shape | ΔE (kcal/mol) |
| --- | --- | --- |
| 1 | C1-O2-C3-O4 1°; O2-C3-C5-O6 -7°; C3-C5-C7-C8 -176°; C5-C7-C8-C9 67°; C7-C8-C9-O10 25° | 0.00 |
| 2 | C1-O2-C3-O4 -1°; O2-C3-C5-O6 178°; C3-C5-C7-C8 -178°; C5-C7-C8-C9 68°; C7-C8-C9-O10 28° | 1.26 |
| 3 | C1-O2-C3-O4 0°; O2-C3-C5-O6 12°; C3-C5-C7-C8 169°; C5-C7-C8-C9 -69°; C7-C8-C9-O10 -1° | 1.37 |
| 4 | C1-O2-C3-O4 -1°; O2-C3-C5-O6 18°; C3-C5-C7-C8 137°; C5-C7-C8-C9 -62°; C7-C8-C9-O10 9° | 1.38 |
| 5 | C1-O2-C3-O4 -1°; O2-C3-C5-O6 9°; C3-C5-C7-C8 172°; C5-C7-C8-C9 -66°; C7-C8-C9-O10 -14° | 2.58 |

O=C(c1cncnc1Cc1ccccc1)n1ccc(B(O)O)n1

| conformer | shape | ΔE (kcal/mol) |
| --- | --- | --- |
| 1 | O1-C2-C3-C4 112°; N7-C8-C9-C10 111°; C8-C9-C10-C11 114°; O1-C2-N16-C17 -1°; C18-C19-B20-O21 173° | 0.00 |
| 2 | O1-C2-C3-C4 -48°; N7-C8-C9-C10 144°; C8-C9-C10-C11 135°; O1-C2-N16-C17 -11°; C18-C19-B20-O21 -5° | 0.51 |
| 3 | O1-C2-C3-C4 113°; N7-C8-C9-C10 114°; C8-C9-C10-C11 113°; O1-C2-N16-C17 166°; C18-C19-B20-O21 -180° | 3.17 |
| 4 | O1-C2-C3-C4 -121°; N7-C8-C9-C10 -121°; C8-C9-C10-C11 54°; O1-C2-N16-C17 0°; C18-C19-B20-O21 -1° | 6.43 |

COc1ccc(-c2ccc(CCO)cc2)cc1

| conformer | shape | ΔE (kcal/mol) |
| --- | --- | --- |
| 1 | C1-O2-C3-C4 -180°; C5-C6-C7-C8 -38°; C9-C10-C11-C12 94°; C10-C11-C12-O13 -62°; C11-C12-O13-H29 59° | 0.00 |
| 2 | C1-O2-C3-C4 -179°; C5-C6-C7-C8 142°; C9-C10-C11-C12 90°; C10-C11-C12-O13 -62°; C11-C12-O13-H29 59° | 0.00 |
| 3 | C1-O2-C3-C4 0°; C5-C6-C7-C8 39°; C9-C10-C11-C12 -84°; C10-C11-C12-O13 -178°; C11-C12-O13-H29 -63° | 1.34 |
| 4 | C1-O2-C3-C4 -1°; C5-C6-C7-C8 -143°; C9-C10-C11-C12 96°; C10-C11-C12-O13 68°; C11-C12-O13-H29 -171° | 1.63 |
| 5 | C1-O2-C3-C4 179°; C5-C6-C7-C8 38°; C9-C10-C11-C12 -82°; C10-C11-C12-O13 68°; C11-C12-O13-H29 -170° | 1.63 |